## Conformers (computed, isolated molecules, atoms numbered as in the SMILES, hydrogens last, from a machine-learned potential, ±0.4 kJ/mol)

### CCCO[C@H]1CCCC[C@]1(CN)N(C)CC(F)(F)F

conformer: shape, relative energy (kJ/mol)
1: C1-C2-C3-O4 179°; C2-C3-O4-C5 175°; C3-O4-C5-C6 75°; C9-C10-C11-N12 -174°; C10-C11-N12-H38 -55°; O4 on C5 equatorial; C11 on C10 axial; N13 on C10 equatorial; hydrogen bond N12-H···O4 2.18 Å, 0.00
2: C1-C2-C3-O4 179°; C2-C3-O4-C5 180°; C3-O4-C5-C6 88°; C9-C10-C11-N12 -60°; C10-C11-N12-H38 -175°; O4 on C5 equatorial; C11 on C10 axial; N13 on C10 equatorial, 2.21
3: C1-C2-C3-O4 -60°; C2-C3-O4-C5 -179°; C3-O4-C5-C6 81°; C9-C10-C11-N12 76°; C10-C11-N12-H38 -58°; O4 on C5 equatorial; C11 on C10 axial; N13 on C10 equatorial, 8.43
4: C1-C2-C3-O4 64°; C2-C3-O4-C5 -180°; C3-O4-C5-C6 83°; C9-C10-C11-N12 -56°; C10-C11-N12-H38 -177°, 16.68
5: C1-C2-C3-O4 -62°; C2-C3-O4-C5 168°; C3-O4-C5-C6 70°; C9-C10-C11-N12 70°; C10-C11-N12-H38 84°; O4 on C5 equatorial; C11 on C10 axial; N13 on C10 equatorial, 17.86

### CCCO[C@H]1CCCC[C@@]1(CN)N(C)CC(F)(F)F

1: C1-C2-C3-O4 -63°; C2-C3-O4-C5 165°; C3-O4-C5-C6 70°; C9-C10-C11-N12 -68°; C10-C11-N12-H38 160°; O4 on C5 equatorial; C11 on C10 equatorial; N13 on C10 axial, 0.00
2: C1-C2-C3-O4 62°; C2-C3-O4-C5 176°; C3-O4-C5-C6 75°; C9-C10-C11-N12 62°; C10-C11-N12-H38 51°; O4 on C5 axial; C11 on C10 axial; N13 on C10 equatorial, 0.59
3: C1-C2-C3-O4 -180°; C2-C3-O4-C5 165°; C3-O4-C5-C6 66°; C9-C10-C11-N12 66°; C10-C11-N12-H38 35°; O4 on C5 axial; C11 on C10 axial; N13 on C10 equatorial, 16.41
4: C1-C2-C3-O4 -178°; C2-C3-O4-C5 175°; C3-O4-C5-C6 79°; C9-C10-C11-N12 -163°; C10-C11-N12-H38 81°; O4 on C5 axial; C11 on C10 axial; N13 on C10 equatorial, 19.93
5: C1-C2-C3-O4 -61°; C2-C3-O4-C5 -179°; C3-O4-C5-C6 80°; C9-C10-C11-N12 -171°; C10-C11-N12-H38 -173°; O4 on C5 axial; C11 on C10 axial; N13 on C10 equatorial, 22.24

### CCCO[C@H]1CNCCC[C@H](OC)C1

1: C1-C2-C3-O4 -64°; C2-C3-O4-C5 179°; C3-O4-C5-C6 163°; C10-C11-O12-C13 78°, 0.00
2: C1-C2-C3-O4 178°; C2-C3-O4-C5 170°; C3-O4-C5-C6 64°; C10-C11-O12-C13 156°, 0.71
3: C1-C2-C3-O4 -180°; C2-C3-O4-C5 -175°; C3-O4-C5-C6 165°; C10-C11-O12-C13 159°, 3.03
4: C1-C2-C3-O4 -178°; C2-C3-O4-C5 -108°; C3-O4-C5-C6 67°; C10-C11-O12-C13 156°, 5.37
5: C1-C2-C3-O4 179°; C2-C3-O4-C5 177°; C3-O4-C5-C6 155°; C10-C11-O12-C13 156°, 7.85

### CCCOc1cc(B(O)OCOC2CCCC2)cc(F)c1C(N)=O

1: C1-C2-C3-O4 62°; C2-C3-O4-C5 -170°; C3-O4-C5-C6 -10°; C6-C7-B8-O9 180°; C7-B8-O9-H33 -2°, 0.00
2: C1-C2-C3-O4 -59°; C2-C3-O4-C5 -69°; C3-O4-C5-C6 -23°; C6-C7-B8-O9 -16°; C7-B8-O9-H33 -4°, 3.30
3: C1-C2-C3-O4 179°; C2-C3-O4-C5 178°; C3-O4-C5-C6 3°; C6-C7-B8-O9 -179°; C7-B8-O9-H33 -169°; hydrogen bond O9-H···O12 1.97 Å, 3.92
4: C1-C2-C3-O4 -63°; C2-C3-O4-C5 174°; C3-O4-C5-C6 7°; C6-C7-B8-O9 -170°; C7-B8-O9-H33 3°, 9.04
5: C1-C2-C3-O4 -62°; C2-C3-O4-C5 -176°; C3-O4-C5-C6 -3°; C6-C7-B8-O9 -145°; C7-B8-O9-H33 -177°, 14.04